Calculated bond lengths and angles (gas phase, atoms numbered as in the SMILES, hydrogens last)

**CC(=O)[C@@H]1C[C@@H]1/C=C/C=O**

{"bond": "C1-C2", "length_angstrom": 1.504}
{"bond": "C2=O3", "length_angstrom": 1.214}
{"bond": "C2-C4", "length_angstrom": 1.490}
{"bond": "C4-C5", "length_angstrom": 1.498}
{"bond": "C5-C6", "length_angstrom": 1.498}
{"bond": "C6-C7", "length_angstrom": 1.466}
{"bond": "C7=C8", "length_angstrom": 1.340}
{"bond": "C8-C9", "length_angstrom": 1.464}
{"bond": "C9=O10", "length_angstrom": 1.212}
{"bond": "C6-C4", "length_angstrom": 1.538}

{"angle": "C1-C2-O3", "value_degrees": 122.2}
{"angle": "C1-C2-C4", "value_degrees": 116.0}
{"angle": "O3-C2-C4", "value_degrees": 121.8}
{"angle": "C2-C4-C5", "value_degrees": 118.8}
{"angle": "C2-C4-C6", "value_degrees": 119.0}
{"angle": "C5-C4-C6", "value_degrees": 59.1}
{"angle": "C4-C5-C6", "value_degrees": 61.8}
{"angle": "C5-C6-C7", "value_degrees": 120.2}
{"angle": "C5-C6-C4", "value_degrees": 59.1}
{"angle": "C7-C6-C4", "value_degrees": 120.8}
{"angle": "C6-C7-C8", "value_degrees": 123.7}
{"angle": "C7-C8-C9", "value_degrees": 120.1}
{"angle": "C8-C9-O10", "value_degrees": 124.2}

**CC(=O)[C@@H]1C[C@H]1/C=C/C=O**

{"bond": "C1-C2", "length_angstrom": 1.503}
{"bond": "C2=O3", "length_angstrom": 1.213}
{"bond": "C2-C4", "length_angstrom": 1.490}
{"bond": "C4-C5", "length_angstrom": 1.500}
{"bond": "C5-C6", "length_angstrom": 1.495}
{"bond": "C6-C7", "length_angstrom": 1.472}
{"bond": "C7=C8", "length_angstrom": 1.341}
{"bond": "C8-C9", "length_angstrom": 1.463}
{"bond": "C9=O10", "length_angstrom": 1.212}
{"bond": "C6-C4", "length_angstrom": 1.529}

{"angle": "C1-C2-O3", "value_degrees": 122.5}
{"angle": "C1-C2-C4", "value_degrees": 116.5}
{"angle": "O3-C2-C4", "value_degrees": 121.0}
{"angle": "C2-C4-C5", "value_degrees": 117.3}
{"angle": "C2-C4-C6", "value_degrees": 116.2}
{"angle": "C5-C4-C6", "value_degrees": 59.2}
{"angle": "C4-C5-C6", "value_degrees": 61.4}
{"angle": "C5-C6-C7", "value_degrees": 120.9}
{"angle": "C5-C6-C4", "value_degrees": 59.5}
{"angle": "C7-C6-C4", "value_degrees": 118.9}
{"angle": "C6-C7-C8", "value_degrees": 126.3}
{"angle": "C7-C8-C9", "value_degrees": 120.1}
{"angle": "C8-C9-O10", "value_degrees": 124.3}

**OC[C@@H]1C[N@@]1Br**

{"bond": "O1-C2", "length_angstrom": 1.410}
{"bond": "C2-C3", "length_angstrom": 1.507}
{"bond": "C3-C4", "length_angstrom": 1.475}
{"bond": "C4-N5", "length_angstrom": 1.481}
{"bond": "N5-Br6", "length_angstrom": 1.891}
{"bond": "N5-C3", "length_angstrom": 1.475}

{"angle": "O1-C2-C3", "value_degrees": 112.1}
{"angle": "C2-C3-C4", "value_degrees": 122.0}
{"angle": "C2-C3-N5", "value_degrees": 113.1}
{"angle": "C4-C3-N5", "value_degrees": 60.2}
{"angle": "C3-C4-N5", "value_degrees": 59.9}
{"angle": "C4-N5-Br6", "value_degrees": 113.1}
{"angle": "C4-N5-C3", "value_degrees": 59.9}
{"angle": "Br6-N5-C3", "value_degrees": 113.2}